# Electron affinities of radicals (calculated, gas phase, 298.15 K, ±2 kJ/mol)

radical: anion | electron affinity (kJ/mol)
[CH2]C(=O)Oc1ccc(COC)s1: [CH2-]C(=O)Oc1ccc(COC)s1 | 228.5